## Computed conformers (gas phase, atoms numbered as in the SMILES, hydrogens last, ±0.1 kcal/mol)

### C=C(C(=O)OC)C1CC1

| conformer | shape | energy above the lowest (kcal/mol) |
| --- | --- | --- |
| 1 | C1-C2-C3-O4 178°; C2-C3-O5-C6 180°; C1-C2-C7-C8 16° | 0.00 |
| 2 | C1-C2-C3-O4 -1°; C2-C3-O5-C6 -180°; C1-C2-C7-C8 91° | 0.16 |
| 3 | C1-C2-C3-O4 1°; C2-C3-O5-C6 -180°; C1-C2-C7-C8 -143° | 1.39 |

### C=C[C@@]1(B(O)OCCO)CCC[C@@H](NN)C1

| conformer | shape | energy above the lowest (kcal/mol) |
| --- | --- | --- |
| 1 | C1-C2-C3-B4 -108°; C2-C3-B4-O5 102°; C3-B4-O5-H20 -161°; C3-B4-O6-C7 -174°; B4-O6-C7-C8 -87°; C2 on C3 equatorial; B4 on C3 axial; N14 on C13 equatorial; hydrogen bond O5-H···O9 2.05 Å | 0.00 |
| 2 | C1-C2-C3-B4 109°; C2-C3-B4-O5 90°; C3-B4-O5-H20 -176°; C3-B4-O6-C7 -163°; B4-O6-C7-C8 145°; C2 on C3 equatorial; B4 on C3 axial; N14 on C13 equatorial | 1.85 |
| 3 | C1-C2-C3-B4 -113°; C2-C3-B4-O5 95°; C3-B4-O5-H20 2°; C3-B4-O6-C7 176°; B4-O6-C7-C8 175°; C2 on C3 equatorial; B4 on C3 axial; N14 on C13 equatorial | 2.40 |
| 4 | C1-C2-C3-B4 105°; C2-C3-B4-O5 -43°; C3-B4-O5-H20 8°; C3-B4-O6-C7 -177°; B4-O6-C7-C8 141°; C2 on C3 equatorial; B4 on C3 axial; N14 on C13 equatorial | 2.91 |
| 5 | C1-C2-C3-B4 4°; C2-C3-B4-O5 76°; C3-B4-O5-H20 -2°; C3-B4-O6-C7 177°; B4-O6-C7-C8 -168°; C2 on C3 equatorial; B4 on C3 axial; N14 on C13 equatorial | 2.96 |

### C=C[C@@]1(B(O)OCCO)CCC[C@H](NN)C1

| conformer | shape | energy above the lowest (kcal/mol) |
| --- | --- | --- |
| 1 | C1-C2-C3-B4 -99°; C2-C3-B4-O5 100°; C3-B4-O5-H20 -177°; C3-B4-O6-C7 177°; B4-O6-C7-C8 175°; C2 on C3 axial; B4 on C3 equatorial; N14 on C13 equatorial | 0.00 |
| 2 | C1-C2-C3-B4 104°; C2-C3-B4-O5 -126°; C3-B4-O5-H20 -180°; C3-B4-O6-C7 180°; B4-O6-C7-C8 170°; C2 on C3 axial; B4 on C3 equatorial; N14 on C13 equatorial | 0.88 |
| 3 | C1-C2-C3-B4 -105°; C2-C3-B4-O5 116°; C3-B4-O5-H20 0°; C3-B4-O6-C7 180°; B4-O6-C7-C8 -173°; C2 on C3 axial; B4 on C3 equatorial; N14 on C13 equatorial | 0.98 |
| 4 | C1-C2-C3-B4 100°; C2-C3-B4-O5 80°; C3-B4-O5-H20 -176°; C3-B4-O6-C7 177°; B4-O6-C7-C8 -173°; C2 on C3 axial; B4 on C3 equatorial; N14 on C13 equatorial | 2.11 |
| 5 | C1-C2-C3-B4 -100°; C2-C3-B4-O5 -73°; C3-B4-O5-H20 0°; C3-B4-O6-C7 54°; B4-O6-C7-C8 70°; C2 on C3 axial; B4 on C3 equatorial; N14 on C13 equatorial | 7.15 |

### CC(=O)Nc1ccc(C2CC2)nc1

| conformer | shape | energy above the lowest (kcal/mol) |
| --- | --- | --- |
| 1 | C1-C2-N4-C5 176°; C2-N4-C5-C6 -173°; C7-C8-C9-C10 145° | 0.00 |
| 2 | C1-C2-N4-C5 176°; C2-N4-C5-C6 4°; C7-C8-C9-C10 -35° | 0.45 |
| 3 | C1-C2-N4-C5 -4°; C2-N4-C5-C6 -124°; C7-C8-C9-C10 144° | 1.63 |
| 4 | C1-C2-N4-C5 178°; C2-N4-C5-C6 -179°; C7-C8-C9-C10 -35° | 1.85 |
| 5 | C1-C2-N4-C5 0°; C2-N4-C5-C6 0°; C7-C8-C9-C10 -35° | 4.76 |